## Calculated geometry and vibrations (isolated molecules, Å, at the energy minimum)

### CCOc1cc(/C=N\O)nnc1OC, C8H11N3O3

25
CCOc1cc(/C=N\O)nnc1OC C8H11N3O3
C -2.9252 1.7925 1.9868
C -1.6963 0.9354 1.8336
O -1.3502 0.9340 0.4458
C -0.2864 0.2073 0.0948
C 0.5163 -0.5345 0.9178
C 1.5944 -1.2333 0.3300
C 2.4745 -2.0378 1.1795
N 3.5005 -2.7472 0.8546
O 3.8614 -2.7887 -0.4575
N 1.8458 -1.1939 -0.9697
N 1.0636 -0.4672 -1.7845
C 0.0526 0.2011 -1.2913
O -0.7268 0.9267 -2.0925
C -0.3851 0.9062 -3.4820
H -2.7231 2.8102 1.6614
H -3.7432 1.3926 1.3921
H -3.2305 1.8138 3.0314
H -1.8846 -0.0918 2.1545
H -0.8574 1.3327 2.4095
H 0.3534 -0.5997 1.9821
H 2.2533 -2.0570 2.2388
H 3.2309 -2.2288 -0.9699
H -0.4350 -0.1078 -3.8709
H -1.1219 1.5407 -3.9606
H 0.6189 1.2945 -3.6336

Harmonic vibrations (cm^-1): 49, 84, 91, 112, 115, 154, 158, 205, 218, 253, 256, 301, 358, 360, 386, 477, 481, 553, 585, 638, 693, 696, 781, 807, 832, 834, 859, 890, 895, 913, 995, 1031, 1052, 1085, 1146, 1176, 1185, 1188, 1201, 1224, 1303, 1314, 1352, 1396, 1399, 1420, 1438, 1454, 1494, 1495, 1507, 1510, 1526, 1530, 1570, 1605, 1634, 1654, 3024, 3057, 3062, 3072, 3139, 3144, 3146, 3178, 3179, 3224, 3291
Zero-point energy: 517.0 kJ/mol
Entropy at 298.15 K (vibrations below 60 cm^-1 counted as 60): 482.2 J/(mol K)
Rotational constants (GHz): 0.990, 0.433, 0.303

### CCOc1cc(/C=N\c2ccccc2)nnc1[N+](=O)[O-], C13H12N4O3

32
CCOc1cc(/C=N\c2ccccc2)nnc1[N+](=O)[O-] C13H12N4O3
C -1.2464 -2.2777 2.6118
C -0.5543 -1.2972 1.7033
O 0.5293 -2.0008 1.0728
C 1.2472 -1.3247 0.1791
C 1.0919 -0.0055 -0.1887
C 1.9560 0.4893 -1.1759
C 1.9316 1.8852 -1.6902
N 0.9889 2.7402 -1.6782
C -0.2919 2.4209 -1.1843
C -0.7329 3.0058 0.0025
C -1.9915 2.6914 0.5015
C -2.8294 1.8235 -0.1934
C -2.4024 1.2783 -1.4005
C -1.1389 1.5734 -1.8988
N 2.9254 -0.2307 -1.7430
N 3.0718 -1.5088 -1.3926
C 2.2734 -2.0093 -0.4886
N 2.5020 -3.4219 -0.1574
O 3.1489 -3.6437 0.8516
O 2.0134 -4.2465 -0.9089
H -2.0811 -1.7869 3.1090
H -1.6270 -3.1219 2.0420
H -0.5584 -2.6478 3.3681
H -1.2249 -0.9158 0.9303
H -0.1467 -0.4516 2.2608
H 0.3399 0.6231 0.2570
H 2.8703 2.1796 -2.1497
H -0.0793 3.6873 0.5286
H -2.3218 3.1351 1.4303
H -3.8119 1.5912 0.1914
H -3.0533 0.6189 -1.9573
H -0.7977 1.1475 -2.8325

Harmonic vibrations (cm^-1): 14, 18, 42, 52, 69, 82, 92, 110, 128, 163, 216, 232, 258, 262, 282, 319, 363, 407, 430, 461, 486, 512, 521, 563, 581, 625, 633, 678, 710, 727, 759, 763, 791, 795, 827, 835, 854, 861, 899, 914, 926, 970, 986, 1002, 1015, 1026, 1045, 1075, 1096, 1135, 1149, 1168, 1171, 1185, 1188, 1213, 1223, 1307, 1310, 1316, 1352, 1396, 1408, 1409, 1431, 1447, 1466, 1482, 1494, 1510, 1522, 1525, 1592, 1612, 1624, 1627, 1643, 1702, 3032, 3058, 3081, 3140, 3147, 3148, 3182, 3187, 3196, 3202, 3210, 3245
Zero-point energy: 633.5 kJ/mol
Entropy at 298.15 K (vibrations below 60 cm^-1 counted as 60): 570.9 J/(mol K)
Rotational constants (GHz): 0.538, 0.246, 0.189